# Conformers, calculated (gas phase, atoms numbered as in the SMILES, hydrogens last, machine-learned potential, ±0.1 kcal/mol)

## C[C@@H](CO)O[C@H]1c2c(cnnc2N(C)C)[C@@H]1C(C)(C)CF

conformer,shape,relative energy (kcal/mol)
1,C1-C2-C3-O4 178°; C2-C3-O4-H28 -57°; C1-C2-O5-C6 104°; C2-O5-C6-C7 -45°; N11-C12-N13-C14 155°,0.00
2,C1-C2-C3-O4 -174°; C2-C3-O4-H28 -179°; C1-C2-O5-C6 149°; C2-O5-C6-C7 -172°; N11-C12-N13-C14 13°,1.51
3,C1-C2-C3-O4 61°; C2-C3-O4-H28 58°; C1-C2-O5-C6 60°; C2-O5-C6-C7 -63°; N11-C12-N13-C14 157°,2.12
4,C1-C2-C3-O4 -70°; C2-C3-O4-H28 74°; C1-C2-O5-C6 156°; C2-O5-C6-C7 -178°; N11-C12-N13-C14 161°,3.44
5,C1-C2-C3-O4 -161°; C2-C3-O4-H28 62°; C1-C2-O5-C6 156°; C2-O5-C6-C7 -28°; N11-C12-N13-C14 -163°,4.13

## C[C@@H](CO)O[C@H]1c2c(cnnc2N(C)C)[C@H]1C(C)(C)CF

conformer,shape,relative energy (kcal/mol)
1,C1-C2-C3-O4 -177°; C2-C3-O4-H28 -94°; C1-C2-O5-C6 159°; C2-O5-C6-C7 124°; N11-C12-N13-C14 -117°,0.00
2,C1-C2-C3-O4 -84°; C2-C3-O4-H28 -78°; C1-C2-O5-C6 141°; C2-O5-C6-C7 63°; N11-C12-N13-C14 128°,2.20
3,C1-C2-C3-O4 -179°; C2-C3-O4-H28 -57°; C1-C2-O5-C6 71°; C2-O5-C6-C7 126°; N11-C12-N13-C14 -7°,2.77
4,C1-C2-C3-O4 60°; C2-C3-O4-H28 76°; C1-C2-O5-C6 169°; C2-O5-C6-C7 127°; N11-C12-N13-C14 114°,2.90
5,C1-C2-C3-O4 54°; C2-C3-O4-H28 -68°; C1-C2-O5-C6 160°; C2-O5-C6-C7 156°; N11-C12-N13-C14 -164°,4.24

## C[C@@H](CO)OCn1nnc(OC(F)(F)F)c1Cl

conformer,shape,relative energy (kcal/mol)
1,C1-C2-C3-O4 -178°; C2-C3-O4-H24 48°; C1-C2-O5-C6 170°; C2-O5-C6-N7 -59°; O5-C6-N7-N8 97°,0.00
2,C1-C2-C3-O4 58°; C2-C3-O4-H24 51°; C1-C2-O5-C6 150°; C2-O5-C6-N7 -75°; O5-C6-N7-N8 101°,0.75
3,C1-C2-C3-O4 -176°; C2-C3-O4-H24 -64°; C1-C2-O5-C6 108°; C2-O5-C6-N7 72°; O5-C6-N7-N8 68°,1.48
4,C1-C2-C3-O4 -177°; C2-C3-O4-H24 -175°; C1-C2-O5-C6 143°; C2-O5-C6-N7 -79°; O5-C6-N7-N8 100°,1.54
5,C1-C2-C3-O4 -177°; C2-C3-O4-H24 -55°; C1-C2-O5-C6 77°; C2-O5-C6-N7 163°; O5-C6-N7-N8 107°,2.66